## Computed reaction enthalpies from bond strengths (isolated molecules, 298.15 K, bond dissociation enthalpies in kcal/mol, ±0.5 kcal/mol)

O=C(O)c1cnc(CO)cn1 + hydrogen peroxide, OO -> water, O + O=C(O)c1cnc(C(O)O)cn1; broken H-C in O=C(O)c1cnc(CO)cn1 76.8, O-O in hydrogen peroxide, OO 50.1; formed H-O in water, O 118.6, C-O in O=C(O)c1cnc(C(O)O)cn1 79.6; ΔH 126.9 - 198.2 = -71.3 kcal/mol

O=C(O)c1cnc(Cl)cn1 + water, O -> Oc1cnc(Cl)cn1 + formic acid, O=CO; broken C-C in O=C(O)c1cnc(Cl)cn1 101.3, O-H in water, O 118.6; formed C-O in Oc1cnc(Cl)cn1 114.7, C-H in formic acid, O=CO 98.4; ΔH 219.9 - 213.1 = 6.8 kcal/mol

O=Cc1cnc(C=O)cn1 + methane, C -> acetaldehyde, CC=O + O=Cc1cnccn1; broken C-C in O=Cc1cnc(C=O)cn1 92.5, C-H in methane, C 104.7; formed C-C in acetaldehyde, CC=O 84.4, C-H in O=Cc1cnccn1 108.0; ΔH 197.2 - 192.4 = 4.8 kcal/mol